# Tautomeric equilibria (calculated, gas phase, 298.15 K, machine-learned potential, ±0.03 eV)

tautomer A: tautomer B | ΔH (A to B) (eV) | ΔG (A to B) (eV) | B at equilibrium (%)
- CC(C)(C)c1cccc2c1CC(=O)C=C2: CC(C)(C)c1cccc2ccc(O)cc12 | -0.398 | -0.383 | >99